Acidities of CCCOC(=O)COC (computed, isolated molecules, 298.15 K, ±0.5 kcal/mol)

ion formed: atom; deprotonation enthalpy (kcal/mol)
CCCOC(=O)[CH-]OC: C; 370.0